# Tautomers, computed (isolated molecules, 298.15 K, ±0.5 kcal/mol)

| tautomer A | tautomer B | ΔH (A to B) (kcal/mol) | ΔG (A to B) (kcal/mol) |
| --- | --- | --- | --- |
| C#CC1CC(=O)N(C(C)(C)C)C1 | C#CC1C=C(O)N(C(C)(C)C)C1 | 28.6 | 28.6 |